**Computed geometry and vibrations (gas phase, Å, at the energy minimum)**

**CCc1cc2cnccc2nc1C, C11H12N2**

Vibrational wavenumbers, cm⁻¹: 67, 101, 115, 167, 180, 244, 290, 291, 321, 347, 416, 447, 481, 481, 536, 561, 647, 672, 681, 749, 791, 805, 842, 851, 917, 925, 955, 995, 1000, 1027, 1049, 1054, 1087, 1111, 1136, 1167, 1236, 1258, 1280, 1306, 1353, 1358, 1375, 1405, 1413, 1421, 1444, 1470, 1483, 1491, 1494, 1510, 1517, 1523, 1610, 1638, 1670, 3027, 3041, 3043, 3058, 3102, 3117, 3125, 3144, 3161, 3187, 3187, 3214
Zero-point energy: 545 kJ/mol
Entropy at 298.15 K (vibrations below 60 cm^-1 counted as 60): 430.9 J/(mol K)
Rotational constants (GHz): 1.579, 0.576, 0.426

25
C11H12N2
C 1.813 0.131 -2.764
C 1.109 1.119 -1.849
C 0.392 0.505 -0.675
C 0.369 -0.842 -0.438
C -0.324 -1.344 0.687
C -0.398 -2.719 1.012
N -1.035 -3.195 2.057
C -1.659 -2.295 2.864
C -1.659 -0.940 2.652
C -0.974 -0.427 1.531
N -0.957 0.917 1.302
C -0.304 1.357 0.249
C -0.306 2.841 0.036
H 2.576 -0.433 -2.230
H 1.110 -0.578 -3.200
H 2.301 0.660 -3.581
H 0.391 1.703 -2.430
H 1.835 1.844 -1.472
H 0.874 -1.536 -1.097
H 0.099 -3.440 0.370
H -2.174 -2.718 3.716
H -2.167 -0.261 3.320
H -0.735 3.098 -0.933
H 0.710 3.238 0.052
H -0.887 3.313 0.821

**C[Si](C)(C)[C@@](N)(O)CC(F)F, C6H15F2NOSi**

Vibrational wavenumbers, cm⁻¹: 32, 50, 95, 110, 135, 148, 158, 167, 181, 190, 204, 218, 262, 275, 292, 329, 363, 396, 425, 486, 501, 568, 631, 680, 698, 704, 737, 763, 768, 797, 859, 862, 868, 883, 929, 989, 1082, 1117, 1140, 1155, 1237, 1281, 1289, 1290, 1297, 1322, 1384, 1415, 1442, 1457, 1460, 1462, 1466, 1473, 1475, 1479, 1666, 3024, 3031, 3031, 3067, 3102, 3109, 3110, 3112, 3121, 3124, 3125, 3148, 3510, 3602, 3828
Zero-point energy: 557 kJ/mol
Entropy at 298.15 K (vibrations below 60 cm^-1 counted as 60): 510.5 J/(mol K)
Rotational constants (GHz): 1.525, 0.531, 0.504

26
C6H15F2NOSi
C -0.612 -2.402 -0.904
Si 0.396 -0.835 -0.711
C 2.067 -1.248 0.005
C 0.569 0.033 -2.351
C -0.547 0.281 0.523
N -1.871 0.518 0.006
O -0.536 -0.332 1.842
C 0.186 1.604 0.728
C -0.340 2.433 1.871
F -1.600 2.890 1.601
F 0.443 3.536 2.024
H -0.747 -2.923 0.046
H -1.596 -2.206 -1.330
H -0.101 -3.093 -1.576
H 1.965 -1.690 0.996
H 2.593 -1.960 -0.633
H 2.698 -0.363 0.097
H -0.407 0.320 -2.741
H 1.175 0.935 -2.260
H 1.053 -0.617 -3.081
H -2.381 -0.344 -0.129
H -2.413 1.131 0.601
H -0.989 -1.176 1.779
H 1.233 1.403 0.958
H 0.138 2.202 -0.181
H -0.377 1.904 2.818

**c1snc2c1CCCCC2, C8H11NS**

Vibrational wavenumbers, cm⁻¹: 91, 146, 224, 246, 328, 332, 372, 414, 467, 524, 582, 590, 740, 742, 799, 809, 832, 846, 869, 877, 915, 976, 978, 1049, 1097, 1120, 1143, 1157, 1188, 1235, 1247, 1284, 1309, 1362, 1366, 1385, 1389, 1402, 1420, 1464, 1482, 1486, 1488, 1496, 1500, 1581, 3012, 3018, 3020, 3026, 3030, 3066, 3073, 3078, 3082, 3107, 3233
Zero-point energy: 467 kJ/mol
Entropy at 298.15 K (vibrations below 60 cm^-1 counted as 60): 377.6 J/(mol K)
Rotational constants (GHz): 2.372, 0.878, 0.688

21
C8H11NS
C -1.948 0.768 -1.766
S -1.119 1.462 -3.077
N 0.341 1.515 -2.317
C 0.221 1.027 -1.096
C -1.082 0.579 -0.723
C -1.430 -0.018 0.607
C -0.616 -1.268 0.953
C 0.831 -0.998 1.359
C 1.753 -0.455 0.271
C 1.425 0.960 -0.209
H -3.000 0.534 -1.802
H -2.491 -0.266 0.606
H -1.284 0.729 1.394
H -0.641 -1.957 0.105
H -1.111 -1.774 1.785
H 0.835 -0.300 2.203
H 1.258 -1.931 1.733
H 1.757 -1.134 -0.586
H 2.770 -0.447 0.667
H 2.263 1.371 -0.769
H 1.269 1.605 0.662

**C=C(/C=C\OC(C)=O)C(N)=O, C7H9NO3**

Vibrational wavenumbers, cm⁻¹: 26, 37, 70, 81, 101, 145, 211, 246, 298, 349, 377, 419, 452, 514, 555, 590, 603, 634, 690, 717, 798, 805, 822, 935, 946, 973, 982, 1012, 1071, 1100, 1103, 1200, 1251, 1271, 1377, 1408, 1439, 1456, 1480, 1488, 1623, 1649, 1704, 1758, 1828, 3066, 3141, 3172, 3185, 3208, 3242, 3274, 3603, 3736
Zero-point energy: 408 kJ/mol
Entropy at 298.15 K (vibrations below 60 cm^-1 counted as 60): 454.4 J/(mol K)
Rotational constants (GHz): 3.096, 0.465, 0.412

20
C7H9NO3
C 1.198 -0.067 1.106
C 0.450 -1.152 0.843
C -0.397 -1.356 -0.330
C -0.802 -0.460 -1.233
O -0.419 0.860 -1.162
C -0.938 1.710 -2.100
C -0.408 3.092 -1.884
O -1.702 1.367 -2.956
C 0.501 -2.344 1.759
N 0.794 -2.086 3.066
O 0.319 -3.474 1.346
H 1.839 -0.038 1.975
H 1.217 0.779 0.439
H -0.752 -2.367 -0.472
H -1.448 -0.701 -2.062
H 0.679 3.077 -1.924
H -0.700 3.443 -0.896
H -0.803 3.753 -2.647
H 0.644 -1.169 3.440
H 0.728 -2.868 3.693